Relaxed molecules: calculated positions (Å); atoms in the order of the SMILES, hydrogens last

atom x y z
C1 -1.562 -0.726 1.156
C2 -1.241 0.002 -0.137
N3 0.166 -0.229 -0.475
N4 0.833 0.815 -0.495
C5 2.238 0.574 -0.813
H6 -2.620 -0.626 1.392
H7 -0.986 -0.310 1.981
H8 -1.324 -1.784 1.070
H9 -1.826 -0.415 -0.957
H10 -1.434 1.073 -0.061
H11 2.836 0.950 0.015
H12 2.434 -0.484 -0.983
H13 2.488 1.161 -1.695

Bonds of each atom but hydrogen, with their lengths:
C1: C2 1.518, H6 1.089, H7 1.089, H8 1.088
C2: C1 1.518, N3 1.465, H9 1.090, H10 1.091
N3: C2 1.465, N4 1.239
N4: N3 1.239, C5 1.461
C5: N4 1.461, H11 1.088, H12 1.089, H13 1.089

Double bond: N3=N4

SMILES: CC/N=N/C


atom x y z
C1 -2.271 0.042 1.894
C2 -1.210 -0.251 0.868
O3 -1.371 -1.107 0.014
C4 0.031 0.549 0.972
C5 1.003 0.585 0.049
C6 1.006 -0.150 -1.247
S7 1.693 -1.841 -1.078
C8 1.836 0.534 -2.310
O9 2.473 1.541 -2.128
H10 -2.563 1.090 1.837
H11 -1.869 -0.127 2.894
H12 -3.132 -0.596 1.728
H13 0.142 1.149 1.866
H14 1.874 1.203 0.229
H15 -0.001 -0.287 -1.639
H16 0.536 -2.365 -0.657
H17 1.822 0.030 -3.291

Bonds of each atom but hydrogen, with their lengths:
C1: C2 1.505, H10 1.089, H11 1.091, H12 1.084
C2: C1 1.505, O3 1.220, C4 1.480
O3: C2 1.220
C4: C2 1.480, C5 1.341, H13 1.082
C5: C4 1.341, C6 1.490, H14 1.083
C6: C5 1.490, S7 1.833, C8 1.512, H15 1.089
S7: C6 1.833, H16 1.338
C8: C6 1.512, O9 1.205, H17 1.103
O9: C8 1.205

Double bonds: C2=O3, C4=C5, C8=O9

SMILES: CC(=O)/C=C\[C@H](S)C=O


atom x y z
C1 -1.398 0.462 1.550
C2 -0.254 0.767 0.939
C3 -0.089 0.805 -0.549
C4 0.801 -0.312 -1.074
N5 0.297 -1.584 -0.736
Cl6 2.524 -0.015 -0.446
H7 -1.471 0.442 2.627
H8 -2.292 0.235 0.984
H9 0.629 0.986 1.529
H10 0.343 1.757 -0.856
H11 -1.060 0.693 -1.032
H12 0.931 -0.235 -2.147
H13 0.139 -1.670 0.259
H14 0.900 -2.330 -1.048

Bonds of each atom but hydrogen, with their lengths:
C1: C2 1.332, H7 1.080, H8 1.082
C2: C1 1.332, C3 1.498, H9 1.084
C3: C2 1.498, C4 1.522, H10 1.090, H11 1.090
C4: C3 1.522, N5 1.409, Cl6 1.858, H12 1.084
N5: C4 1.409, H13 1.011, H14 1.009
Cl6: C4 1.858

Double bond: C1=C2

SMILES: C=CC[C@H](N)Cl


atom x y z
C1 -2.373 -1.327 -0.601
C2 -1.355 -0.588 -1.457
C3 -0.919 0.737 -0.827
C4 -0.261 0.566 0.521
N5 -0.690 1.080 1.610
P6 1.193 -0.560 0.613
C7 2.266 0.236 -0.655
C8 1.973 0.064 2.144
H9 -3.259 -0.712 -0.436
H10 -1.954 -1.577 0.373
H11 -2.690 -2.253 -1.078
H12 -1.776 -0.379 -2.442
H13 -0.482 -1.223 -1.618
H14 -0.222 1.248 -1.498
H15 -1.787 1.390 -0.703
H16 -1.537 1.622 1.431
H17 2.365 1.310 -0.496
H18 3.253 -0.221 -0.604
H19 1.869 0.054 -1.652
H20 1.349 -0.200 2.994
H21 2.092 1.147 2.124
H22 2.944 -0.416 2.257

Bonds of each atom but hydrogen, with their lengths:
C1: C2 1.522, H9 1.091, H10 1.089, H11 1.089
C2: C1 1.522, C3 1.531, H12 1.091, H13 1.091
C3: C2 1.531, C4 1.510, H14 1.094, H15 1.093
C4: C3 1.510, N5 1.278, P6 1.841
N5: C4 1.278, H16 1.021
P6: C4 1.841, C7 1.842, C8 1.828
C7: P6 1.842, H17 1.090, H18 1.089, H19 1.088
C8: P6 1.828, H20 1.087, H21 1.090, H22 1.089

Double bond: C4=N5

SMILES: CCCC(=N)P(C)C


atom x y z
Cl1 -0.951 -1.621 2.346
C2 -0.525 -1.818 0.692
C3 -0.983 -2.774 -0.116
C4 -0.306 -2.697 -1.457
C5 0.361 -1.308 -1.434
C6 0.517 -0.930 0.057
C7 0.346 0.539 0.335
C8 1.424 1.320 0.742
C9 1.275 2.682 0.987
C10 0.025 3.261 0.826
Cl11 -0.179 4.953 1.139
C12 -1.069 2.505 0.426
C13 -0.900 1.149 0.182
H14 -1.688 -3.539 0.172
H15 -1.000 -2.806 -2.289
H16 0.432 -3.498 -1.548
H17 1.311 -1.280 -1.964
H18 -0.303 -0.582 -1.902
H19 1.499 -1.234 0.431
H20 2.394 0.861 0.876
H21 2.112 3.285 1.304
H22 -2.036 2.974 0.315
H23 -1.753 0.554 -0.118

Bonds of each atom but hydrogen, with their lengths:
Cl1: C2 1.719
C2: Cl1 1.719, C3 1.333, C6 1.509
C3: C2 1.333, C4 1.504, H14 1.079
C4: C3 1.504, C5 1.541, H15 1.089, H16 1.093
C5: C4 1.541, C6 1.546, H17 1.088, H18 1.089
C6: C2 1.509, C5 1.546, C7 1.505, H19 1.094
C7: C6 1.505, C8 1.392, C13 1.396
C8: C7 1.392, C9 1.392, H20 1.081
C9: C8 1.392, C10 1.387, H21 1.079
C10: C9 1.387, Cl11 1.733, C12 1.389
Cl11: C10 1.733
C12: C10 1.389, C13 1.388, H22 1.080
C13: C7 1.396, C12 1.388, H23 1.082

Double bond: C2=C3
Aromatic bonds: C7:C8, C7:C13, C8:C9, C9:C10, C10:C12, C12:C13

SMILES: ClC1=CCC[C@H]1c1ccc(Cl)cc1


atom x y z
C1 -2.220 -1.392 2.155
C2 -1.567 -0.859 1.107
C3 -2.270 -0.705 -0.210
C4 -0.177 -0.451 1.302
C5 0.725 0.104 0.461
C6 0.584 0.474 -0.935
C7 1.554 1.027 -1.687
C8 2.945 1.379 -1.269
H9 -3.249 -1.712 2.070
H10 -1.734 -1.515 3.113
H11 -2.307 0.340 -0.518
H12 -1.764 -1.263 -0.997
H13 -3.291 -1.073 -0.134
H14 0.180 -0.633 2.311
H15 1.695 0.299 0.900
H16 -0.363 0.295 -1.420
H17 1.308 1.248 -2.720
H18 3.134 2.439 -1.436
H19 3.143 1.164 -0.223
H20 3.672 0.830 -1.870

Bonds of each atom but hydrogen, with their lengths:
C1: C2 1.345, H9 1.081, H10 1.081
C2: C1 1.345, C3 1.501, C4 1.462
C3: C2 1.501, H11 1.090, H12 1.089, H13 1.088
C4: C2 1.462, C5 1.352, H14 1.086
C5: C4 1.352, C6 1.451, H15 1.082
C6: C5 1.451, C7 1.346, H16 1.079
C7: C6 1.346, C8 1.494, H17 1.085
C8: C7 1.494, H18 1.090, H19 1.086, H20 1.091

Double bonds: C1=C2, C4=C5, C6=C7

SMILES: C=C(C)/C=C\C=C/C


atom x y z
N1 1.727 5.515 0.656
C2 1.398 4.408 0.564
C3 0.991 3.040 0.452
C4 0.594 2.524 -0.782
C5 0.200 1.199 -0.889
C6 0.196 0.367 0.236
C7 -0.217 -1.018 0.138
C8 -0.306 -2.042 1.028
C9 -0.807 -3.177 0.320
C10 -0.983 -2.756 -0.962
N11 -1.360 -3.387 -2.130
O12 -0.635 -1.460 -1.100
C13 0.597 0.894 1.471
C14 0.991 2.214 1.581
H15 0.597 3.163 -1.654
H16 -0.104 0.803 -1.845
H17 -0.048 -1.999 2.072
H18 -1.005 -4.162 0.705
H19 -1.835 -2.774 -2.774
H20 -1.884 -4.231 -1.970
H21 0.598 0.265 2.348
H22 1.299 2.616 2.535

Bonds of each atom but hydrogen, with their lengths:
N1: C2 1.159
C2: N1 1.159, C3 1.432
C3: C2 1.432, C4 1.395, C14 1.399
C4: C3 1.395, C5 1.386, H15 1.081
C5: C4 1.386, C6 1.399, H16 1.079
C6: C5 1.399, C7 1.449, C13 1.401
C7: C6 1.449, C8 1.360, O12 1.379
C8: C7 1.360, C9 1.428, H17 1.076
C9: C8 1.428, C10 1.361, H18 1.076
C10: C9 1.361, N11 1.380, O12 1.349
N11: C10 1.380, H19 1.008, H20 1.006
O12: C7 1.379, C10 1.349
C13: C6 1.401, C14 1.382, H21 1.079
C14: C3 1.399, C13 1.382, H22 1.080

Triple bond: N1#C2
Aromatic bonds: C3:C4, C3:C14, C4:C5, C5:C6, C6:C13, C7:C8, C7:O12, C8:C9, C9:C10, C10:O12, C13:C14

SMILES: N#Cc1ccc(-c2ccc(N)o2)cc1


atom x y z
C1 1.261 -1.886 -0.969
C2 1.126 -2.380 0.445
O3 1.355 -3.518 0.787
N4 0.793 -1.370 1.364
C5 0.008 -1.728 2.531
C6 -0.590 -0.914 1.437
C7 -0.802 0.574 1.538
C8 -0.600 1.224 0.196
C9 0.656 1.697 -0.179
C10 0.866 2.221 -1.450
C11 -0.180 2.272 -2.366
C12 -1.437 1.803 -2.001
C13 -1.643 1.284 -0.728
H14 0.444 -1.215 -1.232
H15 1.301 -2.732 -1.646
H16 2.183 -1.312 -1.049
H17 -0.278 -2.768 2.616
H18 0.303 -1.237 3.448
H19 -1.287 -1.438 0.789
H20 -1.810 0.770 1.907
H21 -0.094 0.976 2.263
H22 1.474 1.646 0.528
H23 1.845 2.588 -1.725
H24 -0.017 2.677 -3.354
H25 -2.256 1.845 -2.705
H26 -2.625 0.922 -0.446

Bonds of each atom but hydrogen, with their lengths:
C1: C2 1.504, H14 1.089, H15 1.084, H16 1.089
C2: C1 1.504, O3 1.210, N4 1.406
O3: C2 1.210
N4: C2 1.406, C5 1.451, C6 1.458
C5: N4 1.451, C6 1.489, H17 1.082, H18 1.081
C6: N4 1.458, C5 1.489, C7 1.506, H19 1.086
C7: C6 1.506, C8 1.505, H20 1.091, H21 1.090
C8: C7 1.505, C9 1.394, C13 1.395
C9: C8 1.394, C10 1.391, H22 1.082
C10: C9 1.391, C11 1.391, H23 1.081
C11: C10 1.391, C12 1.390, H24 1.080
C12: C11 1.390, C13 1.390, H25 1.081
C13: C8 1.395, C12 1.390, H26 1.084

Double bond: C2=O3
Aromatic bonds: C8:C9, C8:C13, C9:C10, C10:C11, C11:C12, C12:C13

SMILES: CC(=O)N1C[C@H]1Cc1ccccc1